# Computed bond lengths and angles (isolated molecules, atoms numbered as in the SMILES, hydrogens last)

## COC(=O)C(=N)C[C@H]1CO1

{"bond": "C1-O2", "length_angstrom": 1.434}
{"bond": "O2-C3", "length_angstrom": 1.332}
{"bond": "C3=O4", "length_angstrom": 1.204}
{"bond": "C3-C5", "length_angstrom": 1.514}
{"bond": "C5=N6", "length_angstrom": 1.271}
{"bond": "C5-C7", "length_angstrom": 1.499}
{"bond": "C7-C8", "length_angstrom": 1.512}
{"bond": "C8-C9", "length_angstrom": 1.459}
{"bond": "C9-O10", "length_angstrom": 1.435}
{"bond": "O10-C8", "length_angstrom": 1.431}

{"angle": "C1-O2-C3", "value_degrees": 114.4}
{"angle": "O2-C3-O4", "value_degrees": 124.7}
{"angle": "O2-C3-C5", "value_degrees": 112.5}
{"angle": "O4-C3-C5", "value_degrees": 122.9}
{"angle": "C3-C5-N6", "value_degrees": 119.5}
{"angle": "C3-C5-C7", "value_degrees": 119.2}
{"angle": "N6-C5-C7", "value_degrees": 121.2}
{"angle": "C5-C7-C8", "value_degrees": 110.6}
{"angle": "C7-C8-C9", "value_degrees": 121.6}
{"angle": "C7-C8-O10", "value_degrees": 116.3}
{"angle": "C9-C8-O10", "value_degrees": 59.5}
{"angle": "C8-C9-O10", "value_degrees": 59.2}
{"angle": "C9-O10-C8", "value_degrees": 61.2}

## COC(=O)C(=N)CC=O

{"bond": "C1-O2", "length_angstrom": 1.435}
{"bond": "O2-C3", "length_angstrom": 1.334}
{"bond": "C3=O4", "length_angstrom": 1.203}
{"bond": "C3-C5", "length_angstrom": 1.512}
{"bond": "C5=N6", "length_angstrom": 1.269}
{"bond": "C5-C7", "length_angstrom": 1.497}
{"bond": "C7-C8", "length_angstrom": 1.508}
{"bond": "C8=O9", "length_angstrom": 1.206}

{"angle": "C1-O2-C3", "value_degrees": 114.4}
{"angle": "O2-C3-O4", "value_degrees": 124.8}
{"angle": "O2-C3-C5", "value_degrees": 112.0}
{"angle": "O4-C3-C5", "value_degrees": 123.2}
{"angle": "C3-C5-N6", "value_degrees": 120.0}
{"angle": "C3-C5-C7", "value_degrees": 119.0}
{"angle": "N6-C5-C7", "value_degrees": 120.9}
{"angle": "C5-C7-C8", "value_degrees": 112.3}
{"angle": "C7-C8-O9", "value_degrees": 124.0}

## COC(=O)CC(=N)C1CC1

{"bond": "C1-O2", "length_angstrom": 1.434}
{"bond": "O2-C3", "length_angstrom": 1.342}
{"bond": "C3=O4", "length_angstrom": 1.203}
{"bond": "C3-C5", "length_angstrom": 1.510}
{"bond": "C5-C6", "length_angstrom": 1.518}
{"bond": "C6=N7", "length_angstrom": 1.274}
{"bond": "C6-C8", "length_angstrom": 1.483}
{"bond": "C8-C9", "length_angstrom": 1.512}
{"bond": "C9-C10", "length_angstrom": 1.489}
{"bond": "C10-C8", "length_angstrom": 1.512}

{"angle": "C1-O2-C3", "value_degrees": 114.3}
{"angle": "O2-C3-O4", "value_degrees": 123.8}
{"angle": "O2-C3-C5", "value_degrees": 111.5}
{"angle": "O4-C3-C5", "value_degrees": 124.7}
{"angle": "C3-C5-C6", "value_degrees": 110.3}
{"angle": "C5-C6-N7", "value_degrees": 123.8}
{"angle": "C5-C6-C8", "value_degrees": 116.3}
{"angle": "N7-C6-C8", "value_degrees": 119.9}
{"angle": "C6-C8-C9", "value_degrees": 118.2}
{"angle": "C6-C8-C10", "value_degrees": 118.0}
{"angle": "C9-C8-C10", "value_degrees": 59.0}
{"angle": "C8-C9-C10", "value_degrees": 60.5}
{"angle": "C9-C10-C8", "value_degrees": 60.5}